## Calculated enthalpies of isomers (gas phase, 298.15 K, ±0.3 kcal/mol)

### C19H23ClO2S

isomer	relative enthalpy (kcal/mol)
C=Cc1ccc(C(=O)C[C@H]2C[C@@H](/C=C/Cl)C[C@H](OCC)S2)cc1	0.0
C=Cc1ccc(C(=O)C[C@H]2C[C@H](/C=C\Cl)C[C@H](OCC)S2)cc1	0.1
C=Cc1ccc(C(=O)C[C@H]2C[C@H](/C=C/Cl)C[C@@H](OCC)S2)cc1	0.2
C=Cc1ccc(C(=O)C[C@H]2C[C@H](/C=C\Cl)C[C@@H](OCC)S2)cc1	1.7

### C6H10N2

isomer	relative enthalpy (kcal/mol)
N#CC/C=C/CCN	0.0
N#CC/C=C\CCN	1.0